Computed positions (Å), a relaxed molecule. Atoms in no particular order

| atom | x (Å) | y (Å) | z (Å) |
| --- | --- | --- | --- |
| C1 | -0.27 | -0.96 | -2.52 |
| H2 | -0.12 | 2.52 | -0.36 |
| C3 | -0.75 | 0.45 | -2.72 |
| H4 | -1.06 | -2.47 | 1.18 |
| H5 | -1.69 | 0.71 | -2.26 |
| C6 | 0.41 | 0.18 | -1.81 |
| C7 | -0.65 | -1.65 | 1.75 |
| H8 | 1.68 | 3.17 | 1.18 |
| C9 | 0.26 | 0.36 | -0.32 |
| Br10 | 1.15 | -0.68 | 3.75 |
| H11 | 0.98 | -0.30 | 0.19 |
| H12 | -0.89 | -1.60 | -1.92 |
| C13 | -1.20 | -0.29 | 1.43 |
| H14 | 0.27 | -1.43 | -3.32 |
| C15 | 0.29 | -1.95 | 2.65 |
| H16 | -2.27 | -0.27 | 1.63 |
| H17 | 1.38 | 0.47 | -2.17 |
| H18 | -0.55 | 0.93 | -3.67 |
| C19 | 0.53 | 1.78 | 0.09 |
| H20 | 2.15 | 1.40 | 1.38 |
| H21 | -0.72 | 0.48 | 2.03 |
| H22 | 0.64 | -2.95 | 2.82 |
| O23 | -1.07 | -0.01 | 0.05 |
| C24 | 1.50 | 2.14 | 0.93 |

Bonds of each atom but hydrogen, with their lengths:
C1: C3 1.50, C6 1.51, H12 1.07, H14 1.07
C3: C1 1.50, H5 1.08, C6 1.50, H18 1.08
C6: C1 1.51, C3 1.50, C9 1.51, H17 1.07
C7: H4 1.08, C13 1.50, C15 1.34
C9: C6 1.51, H11 1.10, C19 1.50, O23 1.43
Br10: C15 1.89
C13: C7 1.50, H16 1.09, H21 1.09, O23 1.41
C15: C7 1.34, Br10 1.89, H22 1.07
C19: H2 1.08, C9 1.50, C24 1.33
O23: C9 1.43, C13 1.41
C24: H8 1.08, C19 1.33, H20 1.08

Double bonds: C7=C15, C19=C24

SMILES: C=C[C@@H](OC/C=C\Br)C1CC1

Atoms in the order of the SMILES: C24, C19, C9, O23, C13, C7, C15, Br10, C6, C3, C1